Computed geometry (isolated molecules, Å, at the energy minimum)

16
C6H6N2O2
H 1.0377 -2.4479 1.0101
C -0.0742 0.3660 -0.7842
H -0.5782 2.3375 -0.1223
O -0.6855 -1.9134 -0.7949
C -0.4052 1.3670 0.3389
C 0.0031 -1.0907 -0.2451
N 2.3237 0.9736 -1.6968
O -1.0425 0.4425 -1.7742
N -2.5149 0.5687 1.6632
C -1.5978 0.9476 1.0713
H 1.8600 -0.8769 0.8016
C 1.2612 0.7125 -1.3223
H 0.4254 -1.0011 1.8260
C 0.8992 -1.3761 0.9172
H 0.4288 1.4606 1.0329
H -1.3408 -0.4698 -1.9215

Structure: CC(=O)[C@](O)(C#N)CC#N

21
C6H7F3O4S
H 0.9099 -1.6657 0.1629
H -0.6477 -1.2612 -1.6418
C 0.2919 -0.7735 0.2662
F 0.6014 2.5195 -3.0301
C -0.2491 1.6884 -2.4393
H 0.8685 -2.0218 2.8853
O -1.7039 0.0681 1.7444
C 0.1689 -1.2021 3.0233
F -1.0817 2.4078 -1.6875
C 1.2110 1.2174 -0.4309
F -0.9776 1.1021 -3.3985
H 0.6790 -0.2536 3.1602
O 1.8280 2.2278 -0.3504
H 1.2099 0.1756 -2.2798
O -1.4376 -2.3691 1.3192
C 0.4663 0.6348 -1.6263
H -0.4966 -1.4080 3.8586
O 1.1072 0.3367 0.6113
C -0.4635 -0.4008 -1.0089
S -0.8700 -1.0858 1.6071
H -1.4140 0.0634 -0.7451

Structure: CS(=O)(=O)[C@H]1C[C@@H](C(F)(F)F)C(=O)O1

20
C6H12FN
H 0.7452 -1.9871 0.8874
H -0.8880 -0.9023 -1.7002
C -0.4810 -0.1799 -0.9887
H -0.5411 0.8037 -1.4542
H 0.7926 -2.6563 -0.7328
C -0.9620 0.7688 1.3408
H 1.7402 1.3184 -1.3461
N -0.8226 2.1634 0.9592
C 1.9370 0.3466 -0.9134
H -1.6557 2.4780 0.4796
H -1.7049 0.6993 2.1358
F -2.6604 0.1789 -0.1899
H -0.0439 2.2835 0.3263
C 0.9500 -0.5198 -0.6754
H -0.0137 0.4244 1.7555
H 2.2784 -2.0587 0.0192
C 1.2118 -1.8779 -0.0932
C -1.3788 -0.1868 0.2369
H -1.4694 -1.1948 0.6471
H 2.9664 0.0987 -0.6942

Structure: C=C(C)C[C@H](F)CN

28
C12H11F3O2
O 0.8396 0.1545 -0.6778
C -1.3400 1.1458 1.7917
C -1.0894 0.9436 -1.8192
C -2.5350 -1.3532 1.5587
C -1.1812 0.4098 0.6221
C 3.3243 -0.8550 -1.4944
C -0.6983 0.3132 -2.9236
F 3.3980 0.2268 -2.2761
H -0.0436 1.9715 -0.2705
C -2.7006 -0.6090 2.7239
C -1.7832 -0.8432 0.5090
H 0.2185 -0.2563 -2.9557
H -1.6608 -1.4118 -0.4036
H -1.2974 0.3635 -3.8206
H -0.8528 2.1070 1.8846
H -2.9971 -2.3260 1.4675
O 1.8533 1.3264 0.9586
H 3.9039 -0.0165 0.3595
C -0.3536 0.9554 -0.5161
H -2.2269 1.2196 3.7432
C 3.0227 -0.4901 -0.0621
H -2.0154 1.5057 -1.8058
C -2.1043 0.6406 2.8390
H 2.8289 -1.4130 0.4831
H -3.2915 -1.0036 3.5383
C 1.8544 0.4487 0.1373
F 2.4195 -1.6767 -2.0281
F 4.5080 -1.4775 -1.5629

Structure: C=C[C@H](OC(=O)CC(F)(F)F)c1ccccc1

20
C5H7F3O4S
H -0.4191 0.2853 1.6167
F 3.4846 -0.0833 0.3679
F 2.2344 -0.1881 2.1212
H -0.3165 -1.9847 0.3166
F 3.1509 -1.9759 1.3411
O -3.0208 0.5528 0.8005
O 0.5105 -1.9074 0.8139
C -2.1114 1.2830 -1.5292
C 2.5794 -0.8304 0.9985
H -2.9882 0.9167 -2.0583
H -0.4175 1.8427 0.7231
C 0.7342 0.2946 -0.2315
O -1.7684 -1.1007 -0.5675
H -1.2190 1.1853 -2.1409
H 1.7316 -1.4911 -0.8270
C -0.4182 0.7589 0.6366
S -1.9613 0.2547 -0.1089
O 1.1112 0.9410 -1.1777
H -2.2607 2.3082 -1.2037
C 1.3644 -1.0617 0.1085

Structure: CS(=O)(=O)CC(=O)[C@H](O)C(F)(F)F

19
C6H10ClNO
C 0.3526 -1.0854 -0.3284
H -1.7509 0.6786 -0.7129
C 0.0017 0.2578 2.1725
Cl 1.2987 -0.7135 2.9248
N 0.7100 0.3091 -0.1776
H -0.8146 -0.4159 1.9294
H 0.5450 -1.6230 0.5997
H 1.0336 -1.5193 -1.0640
C 0.5244 1.0176 0.9651
H 0.4574 0.8501 -2.1815
O 0.7447 2.2142 1.0588
H -0.3133 0.9927 2.9023
H 2.1408 0.6045 -1.6771
H -2.9876 -0.5957 -1.2287
C -1.9834 -0.3599 -0.9099
H -1.3242 -2.3459 -0.9826
C 1.1704 0.9954 -1.3700
H 1.2606 2.0525 -1.1470
C -1.0659 -1.3140 -0.7729

Structure: C=CCN(C)C(=O)CCl